Computed electron affinities of radicals (isolated molecules, 298.15 K, machine-learned potential, ±2 kJ/mol):

radical                  anion                     electron affinity (kJ/mol)
[O]Nc1ccccc1F            [O-]Nc1ccccc1F            120
O[N]c1ccccc1F            O[N-]c1ccccc1F            146
COc1cccc(C(=O)[N]CSC)c1  COc1cccc(C(=O)[N-]CSC)c1  304
CC(C)(C)CC=CCC[O]        CC(C)(C)CC=CCC[O-]        200